Reaction enthalpies from bond strengths, calculated (gas phase, 298.15 K, bond dissociation enthalpies in kcal/mol, ±0.6 kcal/mol)

CC(=O)OCC(=O)NCS(C)(=O)=O + Cl -> CC(=O)OCl + CC(=O)NCS(C)(=O)=O: ΔH 41.9 kcal/mol
  broken: O-C in CC(=O)OCC(=O)NCS(C)(=O)=O 84.4, Cl-H in Cl 103.0
  formed: O-Cl in CC(=O)OCl 47.0, C-H in CC(=O)NCS(C)(=O)=O 98.5